Conformers, calculated (gas phase, atoms numbered as in the SMILES, hydrogens last, machine-learned potential, ±0.1 kcal/mol):

N#Cc1ccc([C@H](C#N)Cc2ccco2)cc1:

conformer,shape,energy above the lowest (kcal/mol)
1,C5-C6-C7-C8 -153°; C6-C7-C10-C11 -61°; C7-C10-C11-C12 114°,0.00
2,C5-C6-C7-C8 -153°; C6-C7-C10-C11 55°; C7-C10-C11-C12 80°,0.84
3,C5-C6-C7-C8 -149°; C6-C7-C10-C11 56°; C7-C10-C11-C12 80°,0.85
4,C5-C6-C7-C8 28°; C6-C7-C10-C11 -172°; C7-C10-C11-C12 -110°,1.11
5,C5-C6-C7-C8 -147°; C6-C7-C10-C11 54°; C7-C10-C11-C12 -106°,1.63

N#Cc1ccc([C@H](C#N)Cc2cccs2)cc1:

conformer,shape,energy above the lowest (kcal/mol)
1,C5-C6-C7-C8 -156°; C6-C7-C10-C11 56°; C7-C10-C11-C12 78°,0.00
2,C5-C6-C7-C8 -143°; C6-C7-C10-C11 -59°; C7-C10-C11-C12 -77°,0.30
3,C5-C6-C7-C8 25°; C6-C7-C10-C11 -174°; C7-C10-C11-C12 -92°,0.89
4,C5-C6-C7-C8 -157°; C6-C7-C10-C11 -174°; C7-C10-C11-C12 81°,1.73